# Calculated reaction thermochemistry (gas phase, 298.15 K, ±0.6 to 1.2 kcal/mol)

| reaction | type | reaction enthalpy (kcal/mol) | Gibbs energy of reaction (kcal/mol) |
| --- | --- | --- | --- |
| Cc1cocc1C(F)(F)F + chlorine, ClCl -> Cc1coc(Cl)c1C(F)(F)F + hydrogen chloride, Cl | chlorination of the aromatic ring | -23.9 | -23.0 |
| O=C(CC(F)(F)F)NCO + chlorine, ClCl -> O=C(CC(F)(F)F)NC(O)Cl + hydrogen chloride, Cl | chlorination of a saturated carbon | -30.5 | -29.3 |
| ON=CC1CNCN1 + methane, C -> C=NO + CC1CNCN1 | exchange of groups with methane | 6.7 | 4.7 |
| Cc1cc(COC2CCCSC2)c(C#Cc2ccnnc2)c(N)n1 + hydrogen peroxide, OO -> Cc1cc(COC2CCCS(=O)C2)c(C#Cc2ccnnc2)c(N)n1 + water, O | oxidation of the sulfur atom with hydrogen peroxide | -55.0 | -53.6 |